## Computed enthalpies of isomers (gas phase, 298.15 K)

### C10H14N2O (±0.02 eV)

isomer: enthalpy above the lowest of these (eV)
CO/C=C\NNc1cccc(C)c1: 2.522
CCO[C@@H]1CNCc2cnccc21: 1.159
O=C(Nc1ccc[nH]1)C1CCCC1: 0.120
O=C(NC1CCCC1)c1ccc[nH]1: 0.000

### C8H14OSi (±0.009 eV)

C=C(/C=C\C=O)[Si](C)(C)C: 0.174
C=C(/C=C/C=O)[Si](C)(C)C: 0.000

### C15H27N5OS (±0.04 eV)

NCc1cn(C[C@@H](O)CS[C@@H]2CC[C@H]3CCC[C@@H]3NC2)nn1: 0.402
CCO[C@@H]1CN[C@@H]2[C@@H]1CCCN[C@@H]2[C@H](Nc1ncc[nH]1)SC: 0.000

### C13H17NO3 (±0.012 eV)

COc1ccc([C@@H](O)/C=C/C(=O)N(C)C)cc1: 0.075
COc1ccc([C@@H](O)/C=C\C(=O)N(C)C)cc1: 0.000